Tautomers, calculated (gas phase, 298.15 K, ±0.02 eV)

| tautomer A | tautomer B | ΔH (A to B) (eV) | ΔG (A to B) (eV) |
| --- | --- | --- | --- |
| CCC1C=CC=C(C2CC2)C1=S | CCc1cccc(C2CC2)c1S | -1.112 | -1.118 |
| CCC1C=CC=C(CN)C1=O | CCc1cccc(CN)c1O | -0.975 | -0.942 |